Computed electron affinities of radicals (isolated molecules, 298.15 K, ±1.9 kJ/mol)

| radical | anion | electron affinity (kJ/mol) |
| --- | --- | --- |
| [O]C(CF)C1CCC1 | [O-]C(CF)C1CCC1 | 231 |